Calculated forces (±9 meV/Å), one bond to hydrogen stretched or pressed. Atoms in the order of the SMILES, hydrogens last

molecule	bond	relaxed length (Å)	length (Å)	force on H, away from its neighbour (meV/Å)	energy above the relaxed shape (meV)
OOC/C=C\[SiH3]	Si6–H12	1.477	1.625	-1931	158